## Computed interaction energies (isolated molecules, molecules kept rigid in the shapes that they have in contact, zero with the same shapes far apart, ±0.1 kcal/mol)

### COCO[SiH3] and acetonitrile (CC#N), Si···C

distance (Å),interaction energy (kcal/mol)
3.27,-3.7
3.47,-5.5
3.67,-5.9
3.87,-5.7
4.07,-5.1
4.37,-4.2
4.67,-3.3
5.17,-2.2
5.67,-1.5
6.67,-0.7
7.67,-0.4
9.67,-0.2

### C[C@@H](N)Br and acetonitrile (CC#N), Br···C

distance (Å),interaction energy (kcal/mol)
3.19,-4.7
3.39,-6.7
3.59,-7.2
3.79,-6.9
3.99,-6.2
4.29,-5.1
4.59,-4.0
5.09,-2.7
5.59,-1.8
6.59,-0.9
7.59,-0.5
9.59,-0.2

### P/C=C/S and acetamide (CC(N)=O), P···H

distance (Å),interaction energy (kcal/mol)
2.30,-3.6
2.50,-6.8
2.70,-7.5
2.90,-7.1
3.10,-6.2
3.40,-4.9
3.70,-3.7
4.20,-2.4
4.70,-1.6
5.70,-0.8
6.70,-0.4
8.70,-0.2

### C=C(C)C(=O)O and dimethyl ether (COC), H···O

distance (Å),interaction energy (kcal/mol)
1.31,-1.8
1.51,-9.3
1.71,-10.9
1.91,-10.1
2.11,-8.6
2.41,-6.3
2.71,-4.4
3.21,-2.5
3.71,-1.5
4.71,-0.6
5.71,-0.3
7.71,-0.1